Computed electron affinities of radicals (gas phase, 298.15 K, machine-learned potential, ±0.5 kcal/mol):

radical          anion             electron affinity (kcal/mol)
C1NC2O[N]CC2CS1  C1NC2O[N-]CC2CS1  16.2